Calculated geometry (gas phase, Å, at the energy minimum):

25
C10H10BNO3
H 1.272 -1.559 0.534
H -2.842 1.157 -2.711
H -2.072 2.615 -0.888
B 2.409 -0.280 2.667
H 1.131 2.176 2.623
C -1.655 1.622 -1.004
C -0.589 -0.950 -1.306
O 2.869 -1.559 2.510
C -1.550 -0.492 -2.168
H -0.192 -1.947 -1.416
N -2.010 -1.233 -3.283
H 3.506 0.208 4.237
C -2.089 0.811 -2.014
H -1.205 -2.820 -3.898
H 3.543 -1.830 3.133
C 0.777 1.544 1.821
C -0.124 -0.119 -0.255
C -0.186 2.001 0.959
C -0.659 1.184 -0.095
C 0.866 -0.562 0.654
O -1.755 -2.622 -3.136
O 2.849 0.571 3.644
H -3.016 -1.152 -3.361
H -0.600 2.995 1.073
C 1.322 0.240 1.680
SMILES: ONc1ccc2ccc(B(O)O)cc2c1

32
C12H17N2P
H -1.921 -2.060 0.862
N 0.499 -1.654 -3.351
C -1.589 3.035 0.109
H 2.035 3.035 1.157
C 0.374 -2.897 -2.869
H 2.013 0.402 0.243
H -1.925 0.173 -0.182
H -0.266 -1.399 2.571
C 1.332 0.181 1.069
H -1.882 2.991 1.160
C -0.942 -1.697 0.548
C 0.102 -1.862 1.653
H -1.607 4.074 -0.218
C -0.104 -3.230 -1.596
H 1.737 -1.725 0.482
C -0.469 -2.146 -0.822
C 0.992 3.342 1.107
H 0.685 -3.683 -3.545
C -0.360 -0.852 -1.310
N 1.383 -1.267 1.310
C 0.132 -0.616 -2.580
H 0.967 4.391 0.813
H 0.253 0.373 -3.002
H 1.722 0.702 1.947
H -0.168 -4.261 -1.280
P 0.097 2.355 -0.160
H 0.539 3.241 2.095
H 0.257 -2.920 1.868
C -0.064 0.752 0.753
H -0.586 0.955 1.696
H -2.318 2.489 -0.488
C -0.920 -0.226 -0.039
SMILES: CP(C)[C@@H]1CNC[C@@H]2c3ccncc3[C@@H]21

32
C12H17N2P
H -1.487 3.470 -2.675
C 0.702 -0.075 1.428
P -1.677 1.836 -0.897
C -0.630 -2.640 -0.318
H 3.905 -1.372 2.901
C 0.890 -1.447 1.484
H -0.019 2.476 -2.600
C 2.967 -1.040 2.473
H -1.686 -2.942 -0.395
N 2.798 0.287 2.440
H -0.258 -2.551 -2.310
C -0.478 -1.756 0.905
H -1.150 -2.111 1.689
H -0.808 2.673 1.223
C -0.707 2.968 0.179
H -1.101 3.979 0.080
C 2.044 -1.986 2.012
H 0.351 2.972 -0.090
C -0.610 0.331 -0.744
H 2.254 -3.044 2.080
C -0.636 -0.183 0.710
H -1.509 1.839 -3.331
H 0.419 0.607 -0.994
H 1.576 1.865 1.906
N -0.193 -1.934 -1.513
H -0.034 -3.545 -0.194
H -0.869 -0.403 -2.749
C 1.666 0.786 1.916
C -1.024 -0.755 -1.729
H -1.495 0.218 1.254
H -2.096 -0.982 -1.611
C -1.108 2.459 -2.530
SMILES: CP(C)[C@@H]1CNC[C@H]2c3ccncc3[C@@H]12

32
C12H17N2P
H 1.471 1.962 -1.454
C -0.269 0.296 0.724
N -0.237 -1.994 2.070
H 1.783 -2.153 1.625
H -0.305 3.302 -0.567
H 3.835 -0.871 -0.142
N -2.289 3.064 -1.094
H 2.847 1.317 -2.341
C 0.874 -1.817 1.128
H 3.819 -1.287 -1.866
H 2.964 1.539 -0.585
P 1.648 -0.449 -1.195
C -1.580 -1.686 1.522
C 1.090 -0.364 0.564
C -3.379 0.932 -0.656
C 3.245 -1.325 -0.941
H -1.072 -1.265 -0.514
C 2.298 1.256 -1.402
C -1.066 1.320 -0.086
H 1.855 0.153 1.152
H -2.185 -1.259 2.322
H -0.389 0.579 1.774
C -1.136 2.607 -0.574
H 3.068 -2.373 -0.703
H 0.701 -2.503 0.295
C -1.392 -0.711 0.374
C -3.353 2.256 -1.117
C -2.184 0.483 -0.140
H -4.252 2.691 -1.536
H -2.057 -2.611 1.197
H -0.072 -1.428 2.889
H -4.280 0.340 -0.723
SMILES: CP(C)[C@@H]1CNC[C@H]2c3ccncc3[C@H]12

14
C3H7BO3
H -0.862 -1.243 -0.367
O -1.252 2.064 0.682
H 1.351 -1.841 -0.888
H 1.052 1.102 -0.015
B -1.644 0.804 0.352
C 0.721 0.098 -0.257
H 2.476 -1.174 1.083
O 2.851 -0.930 0.234
H -1.994 2.604 0.962
C 1.784 -0.854 -0.702
H -3.177 -0.401 0.209
C -0.573 -0.222 -0.123
O -2.974 0.499 0.460
H 2.241 -0.506 -1.628
SMILES: OC/C=C/B(O)O